Calculated isomers of C14H13FN8O (isolated molecules, 298.15 K, ±1.4 kJ/mol)

isomer,enthalpy above the lowest of these (kJ/mol)
NC(=O)c1nc(/C(F)=C/c2c[nH]cn2)n(CCc2ccnnc2)n1,0
NC(=O)c1nc(/C(F)=C\c2c[nH]cn2)n(CCc2ccnnc2)n1,2